Distorted molecules: computed positions (Å), displacements from the relaxed shape (Å), forces (eV/Å, ±0.009) and work on the way back, half of force times distance (eV); atoms in the order of the SMILES, hydrogens last

# CCOC(=O)OCc1ccc(C(F)(F)F)cc1

atom x y z dx dy dz Fx Fy Fz work
C1 1.48 2.66 2.45 -0.01 0.01 -0.04 0.54 -1.24 -0.50 0.00
C2 0.24 2.36 3.33 -0.04 0.01 -0.01 3.34 -2.14 -0.14 0.08
O3 -0.80 1.90 2.55 0.04 -0.03 0.02 -3.61 1.05 -1.46 0.10
C4 -0.91 0.65 2.13 -0.10 -0.01 -0.03 6.49 -1.09 3.34 0.37
O5 0.05 -0.10 2.46 0.03 0.06 -0.02 -2.46 0.17 -1.26 0.02
O6 -1.94 0.34 1.46 -0.06 -0.09 0.07 -1.92 1.36 -0.56 0.02
C7 -1.95 -0.97 0.90 0.00 -0.06 0.04 -0.64 1.59 -3.17 0.11
C8 -1.12 -0.97 -0.40 -0.01 0.08 -0.02 1.45 -2.64 0.93 0.12
C9 0.13 -1.67 -0.36 -0.03 -0.04 -0.04 -0.42 1.29 1.50 0.05
C10 1.02 -1.72 -1.44 0.08 0.01 0.02 -4.67 1.57 -1.41 0.19
C11 0.49 -1.26 -2.66 0.04 -0.01 0.01 -1.98 0.85 -0.35 0.05
C12 1.29 -1.41 -3.98 0.03 0.01 -0.06 -1.30 -1.56 5.44 0.19
F13 1.06 -0.48 -4.78 0.02 -0.06 0.01 -0.53 3.00 -3.15 0.11
F14 2.57 -1.39 -3.63 0.00 0.05 0.04 1.07 -0.63 -0.74 0.03
F15 0.91 -2.56 -4.51 -0.05 0.00 0.05 0.67 -0.89 -0.89 0.04
C16 -0.88 -0.69 -2.74 -0.07 -0.02 0.01 3.97 -0.27 -2.48 0.15
C17 -1.63 -0.55 -1.64 -0.04 0.02 -0.04 0.46 -0.24 2.08 0.05
H18 2.32 3.04 3.06 0.03 0.01 -0.06 -0.51 -0.20 -0.17 0.00
H19 1.27 3.41 1.67 0.02 0.00 -0.07 -0.09 -0.35 0.39 0.01
H20 1.83 1.70 1.94 0.00 -0.05 -0.05 -0.50 1.36 0.70 0.05
H21 -0.01 3.23 3.81 0.08 -0.01 -0.04 -1.28 1.82 0.78 0.08
H22 0.51 1.62 4.12 0.02 0.04 0.04 -0.22 0.32 -0.76 0.01
H23 -1.68 -1.60 1.66 -0.03 0.02 0.04 0.98 -1.85 1.19 0.01
H24 -3.00 -1.12 0.62 0.00 -0.08 0.00 0.04 -0.04 0.25 0.00
H25 0.48 -2.02 0.63 -0.06 -0.04 0.00 -0.36 0.18 -0.74 -0.01
H26 1.89 -2.22 -1.43 -0.03 -0.04 -0.01 3.13 -1.48 0.32 0.02
H27 -1.15 -0.24 -3.73 0.03 0.06 -0.04 -0.08 -0.69 1.06 0.04
H28 -2.56 -0.10 -1.65 0.01 0.02 0.00 -1.57 0.74 -0.22 0.00

Sum of the work: 1.90 eV. Energy above the relaxed shape: 1.85 eV

# CO[C@@H](OC(C)=O)c1ccccc1

atom x y z dx dy dz Fx Fy Fz work
C1 -2.43 -1.92 0.62 0.02 0.05 -0.06 -2.44 -1.55 2.02 0.12
O2 -1.13 -1.77 0.23 0.04 -0.01 0.15 2.02 3.14 -2.19 0.14
C3 -0.81 -0.32 -0.06 0.05 0.11 -0.01 -5.01 -1.86 1.45 0.23
O4 -0.59 0.21 1.27 0.04 0.13 -0.02 2.05 -7.12 -0.41 0.42
C5 -0.90 1.33 1.61 -0.02 -0.06 0.12 -3.67 7.99 -7.06 0.63
C6 -0.49 1.86 2.81 0.09 0.07 -0.09 -7.00 -1.41 4.57 0.57
O7 -1.41 2.11 0.74 -0.13 -0.03 0.12 0.28 -1.16 1.81 -0.11
C8 0.32 -0.13 -0.87 -0.08 0.15 -0.01 4.65 -3.93 -0.20 0.48
C9 0.51 0.83 -1.78 -0.01 0.03 -0.05 -2.94 2.05 0.28 -0.04
C10 1.67 0.95 -2.40 -0.03 -0.02 0.06 4.30 0.20 -3.23 0.16
C11 2.80 0.08 -2.40 0.06 0.02 -0.08 1.07 -1.88 2.38 0.08
C12 2.73 -1.01 -1.41 0.12 0.00 0.03 -6.79 5.67 -2.14 0.44
C13 1.39 -1.08 -0.79 -0.05 0.10 -0.08 2.89 -1.52 1.60 0.21
H14 -2.51 -1.64 1.72 -0.05 -0.04 0.02 -0.45 0.15 -1.28 0.00
H15 -3.32 -1.48 0.00 -0.09 -0.01 -0.09 1.94 -0.38 0.80 0.12
H16 -2.57 -3.04 0.65 0.05 0.00 -0.02 -0.13 1.12 -0.24 0.00
H17 -1.73 0.12 -0.57 -0.05 -0.03 -0.09 1.07 -0.25 1.18 0.08
H18 -0.99 1.10 3.54 0.12 -0.03 -0.05 0.74 1.23 -0.40 -0.04
H19 0.42 1.67 2.95 -0.07 0.00 -0.13 7.75 -0.88 1.27 0.35
H20 -0.86 2.80 3.07 0.01 -0.02 0.01 -0.13 1.23 -0.15 0.01
H21 -0.32 1.53 -1.93 -0.03 0.02 -0.10 0.54 0.01 -0.11 0.00
H22 1.83 1.71 -3.13 0.04 -0.09 0.01 -0.45 0.87 -0.35 0.05
H23 3.79 0.22 -2.98 0.14 0.03 -0.09 -2.30 0.15 0.89 0.20
H24 3.34 -1.79 -1.41 -0.08 -0.07 -0.08 2.75 -3.08 0.45 0.02
H25 1.38 -1.95 -0.06 0.05 0.07 -0.03 -0.74 1.21 -0.93 -0.04

Sum of the work: 4.11 eV. Energy above the relaxed shape: 4.10 eV

# CC(=O)C[C@@](N)(C#N)Cc1ccc(C)cc1

atom x y z dx dy dz Fx Fy Fz work
C1 3.42 -2.05 -0.40 0.02 -0.01 0.04 -1.13 0.74 -1.10 0.04
C2 2.83 -0.96 -1.33 0.02 -0.02 -0.05 -1.98 0.46 5.14 0.15
O3 3.11 -0.85 -2.45 0.00 -0.05 0.00 1.38 0.08 -4.50 0.00
C4 1.81 0.04 -0.65 -0.02 0.06 -0.07 2.08 -4.30 3.52 0.27
C5 1.04 0.91 -1.47 -0.01 -0.01 0.03 -0.02 2.19 -2.16 0.04
N6 2.01 1.79 -2.23 0.02 -0.03 -0.07 -1.63 -0.10 3.17 0.13
C7 0.27 0.15 -2.44 0.01 0.03 0.02 -2.60 -2.73 -3.31 0.09
N8 -0.37 -0.46 -3.26 0.01 0.01 -0.03 2.04 2.05 2.69 0.02
C9 0.03 1.78 -0.67 -0.05 -0.02 0.00 3.26 0.85 1.13 0.09
C10 -0.81 1.08 0.28 0.07 0.04 0.07 -5.37 -2.04 -5.89 0.43
C11 -2.04 0.45 -0.28 -0.01 0.00 0.03 2.99 1.93 -0.99 0.03
C12 -2.89 -0.26 0.49 0.00 0.01 -0.03 -0.26 -0.86 2.94 0.05
C13 -2.67 -0.45 1.89 -0.04 -0.04 0.01 4.63 2.37 -1.38 0.15
C14 -3.53 -1.17 2.79 0.04 -0.01 0.02 -1.53 1.03 0.66 0.03
C15 -1.39 0.18 2.39 0.09 -0.01 -0.01 -7.22 -4.05 -0.64 0.30
C16 -0.65 0.84 1.54 -0.03 -0.06 -0.03 4.90 2.91 2.49 0.20
H17 2.60 -2.74 -0.16 -0.01 0.01 0.03 0.33 -0.03 -0.17 0.00
H18 3.77 -1.65 0.55 -0.01 -0.01 0.05 0.29 0.16 0.02 0.00
H19 4.18 -2.49 -1.03 -0.01 0.05 -0.05 0.35 -0.49 0.41 0.02
H20 1.19 -0.66 0.02 0.05 -0.02 0.02 0.43 1.05 -0.97 0.01
H21 2.46 0.55 0.08 0.07 -0.03 -0.05 -0.42 0.39 -0.32 0.01
H22 2.66 1.28 -2.77 0.08 0.00 0.01 0.37 -0.62 -1.12 -0.01
H23 1.47 2.49 -2.65 -0.01 0.00 0.08 -0.09 0.84 -1.23 0.05
H24 0.71 2.46 -0.09 0.00 0.01 -0.02 -0.33 -0.24 -0.34 0.00
H25 -0.49 2.40 -1.34 -0.02 -0.02 0.04 -0.94 0.62 -0.88 0.01
H26 -2.21 0.55 -1.35 0.05 0.01 0.01 -0.08 -0.03 0.46 0.00
H27 -3.73 -0.70 0.05 0.04 0.02 -0.05 -1.09 -0.51 -0.56 0.01
H28 -3.03 -1.51 3.67 0.02 0.09 0.05 0.38 -0.67 0.31 0.02
H29 -4.10 -1.92 2.27 -0.03 0.04 0.04 -0.20 -0.71 0.01 0.01
H30 -4.26 -0.44 3.17 0.08 0.06 0.00 -0.10 -0.30 -0.07 0.01
H31 -1.23 0.07 3.39 0.02 -0.02 -0.06 0.83 -0.03 2.16 0.06
H32 0.19 1.37 1.95 -0.08 0.01 -0.05 0.74 0.05 0.52 0.04

Sum of the work: 2.28 eV. Energy above the relaxed shape: 2.28 eV

# O=C[C@@H]1C[C@@H]1CO

atom x y z dx dy dz Fx Fy Fz work
O1 -1.83 0.73 0.61 0.03 0.00 -0.10 -0.27 4.96 5.31 0.27
C2 -1.89 -0.22 -0.06 -0.08 -0.07 0.06 4.85 0.00 0.16 0.19
C3 -0.71 -0.86 -0.42 -0.11 0.01 0.13 3.97 -2.37 0.93 0.17
C4 0.34 -1.33 0.61 -0.11 -0.07 0.13 2.80 -3.15 -2.98 0.24
C5 0.77 -0.37 -0.43 -0.01 -0.15 0.09 -1.61 5.01 3.41 0.21
C6 1.04 1.16 -0.03 0.03 -0.07 0.08 -7.36 -2.37 0.04 0.03
O7 0.82 1.51 1.35 0.09 0.00 0.11 6.18 1.23 -1.85 -0.18
H8 -2.63 -0.21 -0.66 0.11 0.27 -0.04 -6.55 -1.62 -4.60 0.49
H9 -0.70 -1.46 -1.23 0.07 0.12 0.12 -0.90 -2.23 -2.11 0.29
H10 0.96 -2.35 0.43 0.09 -0.11 0.04 -2.33 2.16 1.00 0.20
H11 0.32 -0.90 1.56 0.05 0.01 0.08 -0.17 0.26 1.33 -0.05
H12 1.28 -0.45 -1.31 -0.12 0.08 0.04 1.23 -1.57 -2.18 0.18
H13 1.91 1.51 -0.09 -0.16 0.07 0.16 7.79 1.74 -1.63 0.69
H14 0.42 1.74 -0.82 -0.03 -0.15 -0.05 0.48 -0.44 1.63 0.01
H15 -0.01 1.28 1.37 0.22 -0.14 0.02 -8.12 -1.62 1.54 0.76

Sum of the work: 3.51 eV. Energy above the relaxed shape: 3.76 eV